# Conformers (computed, isolated molecules, atoms numbered as in the SMILES, hydrogens last, machine-learned potential, ±0.4 kJ/mol)

## O=C(OO)[C@@H]1C[C@H](F)CO1

conformer: shape | energy above the lowest (kJ/mol)
1: O1-C2-O3-O4 1°; C2-O3-O4-H11 0°; O1-C2-C5-C6 -61°; hydrogen bond O4-H···O1 1.84 Å | 0.00
2: O1-C2-O3-O4 0°; C2-O3-O4-H11 -1°; O1-C2-C5-C6 113°; hydrogen bond O4-H···O1 1.86 Å | 1.89
3: O1-C2-O3-O4 -2°; C2-O3-O4-H11 3°; O1-C2-C5-C6 78°; hydrogen bond O4-H···O1 1.86 Å | 7.71
4: O1-C2-O3-O4 1°; C2-O3-O4-H11 -1°; O1-C2-C5-C6 -78°; hydrogen bond O4-H···O1 1.85 Å | 9.67
5: O1-C2-O3-O4 -166°; C2-O3-O4-H11 -72°; O1-C2-C5-C6 -13°; hydrogen bond O4-H···O10 1.94 Å | 22.13

## CC(C)[C@@H](C)C(=O)NCS(C)(=O)=O

1: C1-C2-C4-C5 -179°; C2-C4-C6-O7 -54°; C4-C6-N8-C9 174°; C6-N8-C9-S10 -95°; N8-C9-S10-C11 69° | 0.00
2: C1-C2-C4-C5 -62°; C2-C4-C6-O7 -83°; C4-C6-N8-C9 -176°; C6-N8-C9-S10 93°; N8-C9-S10-C11 -74° | 2.18
3: C1-C2-C4-C5 66°; C2-C4-C6-O7 66°; C4-C6-N8-C9 174°; C6-N8-C9-S10 -90°; N8-C9-S10-C11 77° | 4.44
4: C1-C2-C4-C5 -62°; C2-C4-C6-O7 -100°; C4-C6-N8-C9 179°; C6-N8-C9-S10 -96°; N8-C9-S10-C11 70° | 4.95
5: C1-C2-C4-C5 160°; C2-C4-C6-O7 74°; C4-C6-N8-C9 -178°; C6-N8-C9-S10 97°; N8-C9-S10-C11 -70° | 7.09